Electron affinities of radicals (calculated, gas phase, 298.15 K, ±2 kJ/mol)

radical: anion | electron affinity (kJ/mol)
- [CH2]C(=O)ON=C[Si](C)(C)C: [CH2-]C(=O)ON=C[Si](C)(C)C | 199
- [CH2]C(=O)ON=Cc1ccc(C#N)cc1: [CH2-]C(=O)ON=Cc1ccc(C#N)cc1 | 232
- [CH2]C(=O)ON=Cc1ccc(C(F)(F)F)cc1: [CH2-]C(=O)ON=Cc1ccc(C(F)(F)F)cc1 | 223